Reaction enthalpies from bond strengths, calculated (gas phase, 298.15 K, bond dissociation enthalpies in kcal/mol, from a machine-learned potential, ±0.5 kcal/mol)

O=C(O)C1CCNO1 + C -> CC(=O)O + C1CNOC1: ΔH 4.3 kcal/mol
  broken: C-C in O=C(O)C1CCNO1 87.3, C-H in C 104.7
  formed: C-C in CC(=O)O 93.8, C-H in C1CNOC1 93.9